Enthalpies of isomers (computed, gas phase, 298.15 K, from a machine-learned potential, ±0.3 kcal/mol)

C13H14O3:

| isomer | relative enthalpy (kcal/mol) |
| --- | --- |
| CC(=O)/C(O)=C/C(=O)CCc1ccccc1 | 0.0 |
| CC(=O)/C(O)=C\C(=O)CCc1ccccc1 | 7.8 |

C12H15N:

| isomer | relative enthalpy (kcal/mol) |
| --- | --- |
| C=C(/C=C/Cc1ccccc1)CN | 0.0 |
| C=C(/C=C\Cc1ccccc1)CN | 2.9 |

C5H4FNO:

| isomer | relative enthalpy (kcal/mol) |
| --- | --- |
| Oc1ccncc1F | 0.0 |
| Oc1cnccc1F | 1.0 |

C12H19N3O3S:

| isomer | relative enthalpy (kcal/mol) |
| --- | --- |
| O[C@@H](ONc1cnon1)[C@H]1CCS[C@@H]2CCCC[C@H]12 | 0.0 |
| O[C@@H](ONc1cnon1)[C@@H]1CCS[C@H]2CCCC[C@@H]12 | 0.2 |
| O[C@@H](ONc1cnon1)[C@H]1CCS[C@@H]2CCCC[C@@H]12 | 0.8 |
| O[C@@H](ONc1cnon1)[C@@H]1CCS[C@H]2CCCC[C@H]12 | 4.0 |

C8H12N2OS2:

| isomer | relative enthalpy (kcal/mol) |
| --- | --- |
| C[C@@H]1CCS[C@H]1[C@H](O)c1ncns1 | 0.0 |
| C[C@@H]1CCS[C@H]1[C@@H](O)c1ncns1 | 0.4 |
| C[C@@H]1CCS[C@@H]1[C@@H](O)c1ncns1 | 1.2 |
| C[C@@H]1CCS[C@@H]1[C@H](O)c1ncns1 | 2.9 |

C7H9NO3:

| isomer | relative enthalpy (kcal/mol) |
| --- | --- |
| N#CCC(=O)/C=C/[C@@H](O)CO | 0.0 |
| N#CCC(=O)/C=C\[C@@H](O)CO | 0.4 |

C6H11NO:

| isomer | relative enthalpy (kcal/mol) |
| --- | --- |
| CC(=N)CCC(C)=O | 0.0 |
| CCCC(=C=O)CN | 20.8 |
| CC(C)CC(N)=C=O | 23.5 |
| CCC(=N)C[C@@H]1CO1 | 32.2 |
| NCCC#CCCO | 40.9 |

C13H19NO4S:

| isomer | relative enthalpy (kcal/mol) |
| --- | --- |
| NS(=O)(=O)[C@@H]1C[C@H]1CC(O)(O)CCc1ccccc1 | 0.0 |
| NS(=O)(=O)[C@@H]1C[C@@H]1CC(O)(O)CCc1ccccc1 | 0.4 |